Conformers (calculated, isolated molecules, atoms numbered as in the SMILES, hydrogens last, machine-learned potential, ±0.1 kcal/mol)

**C[P@@](CC[C@H](O)OCC(F)F)c1cnoc1**

conformer: shape | relative energy (kcal/mol)
1: C1-P2-C3-C4 174°; P2-C3-C4-C5 -177°; C3-C4-C5-O6 -178°; C4-C5-O6-H25 177°; C4-C5-O7-C8 59° | 0.00
2: C1-P2-C3-C4 -96°; P2-C3-C4-C5 -62°; C3-C4-C5-O6 80°; C4-C5-O6-H25 -53°; C4-C5-O7-C8 -174° | 0.14
3: C1-P2-C3-C4 171°; P2-C3-C4-C5 178°; C3-C4-C5-O6 -176°; C4-C5-O6-H25 -54°; C4-C5-O7-C8 -169° | 0.27
4: C1-P2-C3-C4 -166°; P2-C3-C4-C5 -75°; C3-C4-C5-O6 -60°; C4-C5-O6-H25 -59°; C4-C5-O7-C8 -171° | 0.42
5: C1-P2-C3-C4 171°; P2-C3-C4-C5 175°; C3-C4-C5-O6 -61°; C4-C5-O6-H25 -59°; C4-C5-O7-C8 -171° | 0.45

**O=C(/C=C/c1ccc(Cl)cc1)CCl**

1: O1-C2-C3-C4 2°; C3-C4-C5-C6 178°; O1-C2-C12-Cl13 -132° | 0.00
2: O1-C2-C3-C4 -177°; C3-C4-C5-C6 -6°; O1-C2-C12-Cl13 -113° | 0.60
3: O1-C2-C3-C4 -180°; C3-C4-C5-C6 175°; O1-C2-C12-Cl13 -1° | 1.74